Effects of one substituent (calculated, isolated molecules, 298.15 K, ±2 kJ/mol):

Bond dissociation enthalpy:

substituent: molecule, product, bond dissociation enthalpy (kJ/mol)
4-pyridyl: c1cc(CCCC2CCC2)ccn1, [CH2]Cc1ccncc1 + [CH2]C1CCC1, 373.0
H: CCCC1CCC1, [CH2]C + [CH2]C1CCC1, 366.9
fluoro: FCCCC1CCC1, [CH2]CF + [CH2]C1CCC1, 373.9
amino: NCCCC1CCC1, [CH2]CN + [CH2]C1CCC1, 369.6
cyclobutyl: C1CC(CCCC2CCC2)C1, [CH2]C1CCC1 + [CH2]CC1CCC1, 369.2
bromo: BrCCCC1CCC1, [CH2]CBr + [CH2]C1CCC1, 362.1
methylthio: CSCCCC1CCC1, [CH2]CSC + [CH2]C1CCC1, 365.6
aminomethyl: NCCCCC1CCC1, [CH2]CCN + [CH2]C1CCC1, 368.0

substituent: molecule, product, bond dissociation enthalpy (kJ/mol)
acetyl: CC(=O)c1ccc(C(=O)O)cc1, CC(=O)c1c[c]c(C(=O)O)cc1 + [H], 476.5
mercapto: O=C(O)c1ccc(S)cc1, O=C(O)c1[c]cc(S)cc1 + [H], 476.7
cyclopropyl: O=C(O)c1ccc(C2CC2)cc1, O=C(O)c1[c]cc(C2CC2)cc1 + [H], 475.6
amino: Nc1ccc(C(=O)O)cc1, Nc1c[c]c(C(=O)O)cc1 + [H], 475.6
dimethylamino: CN(C)c1ccc(C(=O)O)cc1, CN(C)c1c[c]c(C(=O)O)cc1 + [H], 474.2
methyl: Cc1ccc(C(=O)O)cc1, Cc1c[c]c(C(=O)O)cc1 + [H], 475.6
carbamoyl: NC(=O)c1ccc(C(=O)O)cc1, NC(=O)c1c[c]c(C(=O)O)cc1 + [H], 477.2
cyano: N#Cc1ccc(C(=O)O)cc1, N#Cc1c[c]c(C(=O)O)cc1 + [H], 484.0
ethynyl: C#Cc1ccc(C(=O)O)cc1, C#Cc1c[c]c(C(=O)O)cc1 + [H], 477.3
tert-butyl: CC(C)(C)c1ccc(C(=O)O)cc1, CC(C)(C)c1c[c]c(C(=O)O)cc1 + [H], 475.0
benzyl: O=C(O)c1ccc(Cc2ccccc2)cc1, O=C(O)c1[c]cc(Cc2ccccc2)cc1 + [H], 475.4
ethyl: CCc1ccc(C(=O)O)cc1, CCc1c[c]c(C(=O)O)cc1 + [H], 475.5
nitro: O=C(O)c1ccc([N+](=O)[O-])cc1, O=C(O)c1[c]cc([N+](=O)[O-])cc1 + [H], 479.7
azido: [N-]=[N+]=Nc1ccc(C(=O)O)cc1, [N-]=[N+]=Nc1c[c]c(C(=O)O)cc1 + [H], 481.6
trifluoromethyl: O=C(O)c1ccc(C(F)(F)F)cc1, O=C(O)c1[c]cc(C(F)(F)F)cc1 + [H], 483.6
hydroxy: O=C(O)c1ccc(O)cc1, O=C(O)c1[c]cc(O)cc1 + [H], 476.5
cyclobutyl: O=C(O)c1ccc(C2CCC2)cc1, O=C(O)c1[c]cc(C2CCC2)cc1 + [H], 475.5
bromo: O=C(O)c1ccc(Br)cc1, O=C(O)c1[c]cc(Br)cc1 + [H], 481.5
aminomethyl: NCc1ccc(C(=O)O)cc1, NCc1c[c]c(C(=O)O)cc1 + [H], 474.9
H: O=C(O)c1ccccc1, O=C(O)c1[c]cccc1 + [H], 476.2

Proton affinity:

substituent: molecule, product, proton affinity (kJ/mol)
cyano: C=C(C)C(N)(O)CC#N, C=C(C)C([NH3+])(O)CC#N, 877.3
dimethylphosphino: C=C(C)C(N)(O)CP(C)C, C=C(C)C([NH3+])(O)CP(C)C, 933.9
methoxy: C=C(C)C(N)(O)COC, C=C(C)C([NH3+])(O)COC, 930.8
H: C=C(C)C(C)(N)O, C=C(C)C(C)([NH3+])O, 914.1
acetyl: C=C(C)C(N)(O)CC(C)=O, C=C(C)C([NH3+])(O)CC(C)=O, 935.6
4-cyanophenyl: C=C(C)C(N)(O)Cc1ccc(C#N)cc1, C=C(C)C([NH3+])(O)Cc1ccc(C#N)cc1, 902.5
benzyl: C=C(C)C(N)(O)CCc1ccccc1, C=C(C)C([NH3+])(O)CCc1ccccc1, 950.4
phenyl: C=C(C)C(N)(O)Cc1ccccc1, C=C(C)C([NH3+])(O)Cc1ccccc1, 938.1